**Acidities, computed (gas phase, 298.15 K, ±2 kJ/mol)**

CC(=O)CCOC(=S)CC(F)F:

ion formed: atom, deprotonation enthalpy (kJ/mol)
[CH2-]C(=O)CCOC(=S)CC(F)F: C, 1486.3

C=C(C)C1NC1c1ccco1:

C=C(C)C1[N-]C1c1ccco1: N, 1567.5

C#CCC1OC1CN:

[C-]#CCC1OC1CN: C, 1553.1
C#CCC1OC1C[NH-]: N, 1627.3